Bond strengths of COCC=CS(C)=O (computed, gas phase, 298.15 K, ±0.5 kcal/mol):

bond: radicals formed; bond dissociation enthalpy (kcal/mol)
C-S: COCC=C[S]=O + methyl radical, [CH3]; 51.1
C-S: [CH]=CCOC + C[S]=O; 66.1
C-O: methoxy radical, C[O] + [CH2]C=CS(C)=O; 71.1
C-H: CO[CH]C=CS(C)=O + hydrogen atom, [H]; 80.0
C-O: methyl radical, [CH3] + CS(=O)C=CC[O]; 84.3
C-H: [CH2]OCC=CS(C)=O + hydrogen atom, [H]; 96.7
C-C: [CH2]OC + [CH]=CS(C)=O; 98.1
C-H: [CH2]S(=O)C=CCOC + hydrogen atom, [H]; 102.2
C-H: COCC=[C]S(C)=O + hydrogen atom, [H]; 109.8
C-H: COC[C]=CS(C)=O + hydrogen atom, [H]; 109.9